Vibrations, calculated (isolated molecules, harmonic)

C[Si](C)(C)[C@H]1O[C@@H]1c1cccs1, C9H14OSSi

Harmonic vibrations (cm^-1): 26, 48, 57, 86, 133, 149, 153, 161, 175, 178, 201, 212, 275, 313, 353, 416, 514, 579, 624, 637, 670, 680, 694, 708, 710, 721, 763, 773, 787, 832, 839, 866, 868, 874, 895, 907, 914, 1059, 1086, 1101, 1129, 1207, 1250, 1270, 1287, 1290, 1296, 1313, 1369, 1433, 1458, 1461, 1463, 1470, 1471, 1479, 1491, 1586, 3028, 3029, 3029, 3087, 3111, 3111, 3113, 3113, 3115, 3117, 3126, 3208, 3224, 3254
Zero-point energy: 129.3 kcal/mol
Entropy at 298.15 K (vibrations below 60 cm^-1 counted as 60): 509.0 J/(mol K)
Rotational constants (GHz): 1.670, 0.340, 0.324

C=CCc1ccc(CCO)s1, C9H12OS

Harmonic vibrations (cm^-1): 27, 44, 68, 77, 124, 179, 207, 286, 321, 358, 391, 399, 474, 497, 562, 600, 633, 672, 717, 764, 816, 870, 888, 911, 939, 944, 957, 1017, 1024, 1067, 1094, 1115, 1166, 1188, 1214, 1224, 1244, 1284, 1313, 1327, 1355, 1380, 1389, 1429, 1457, 1477, 1479, 1516, 1536, 1596, 1693, 3012, 3033, 3045, 3078, 3099, 3108, 3143, 3157, 3200, 3214, 3238, 3798
Zero-point energy: 119.3 kcal/mol
Entropy at 298.15 K (vibrations below 60 cm^-1 counted as 60): 452.0 J/(mol K)
Rotational constants (GHz): 1.903, 0.515, 0.471